Electron affinities of radicals, computed (isolated molecules, 298.15 K, machine-learned potential, ±0.5 kcal/mol):

radical,anion,electron affinity (kcal/mol)
CC(C)(C)CC=C[NH],CC(C)(C)CC=C[NH-],28.4
CC(C)C=C[CH]C(=O)O,CC(C)C=C[CH-]C(=O)O,41.4
CC(C)(C)CC=C[O],CC(C)(C)CC=C[O-],42.5
CC(C)(C)CC=CC[O],CC(C)(C)CC=CC[O-],46.2
CC(C)C=CCC([O])=O,CC(C)C=CCC(=O)[O-],79.5